Calculated electron affinities of radicals (isolated molecules, 298.15 K, from a machine-learned potential, ±0.4 kcal/mol)

radical: anion | electron affinity (kcal/mol)
CS(=O)[CH]BS: CS(=O)[CH-]BS | 63.1
CS(=O)CB[S]: CS(=O)CB[S-] | 67.6